A distorted molecule: calculated positions (Å) and forces (kcal/mol/Å, ±0.2); atoms in the order of the SMILES, hydrogens last

COc1ccc([C@@H](O)CC(=O)C[C@H]2CO2)cc1

Energy above the relaxed shape: 21.4 kcal/mol

atom x y z Fx Fy Fz
C1 1.796 -5.758 -0.384 -0.1 -0.7 -0.4
O2 2.512 -4.542 -0.442 -0.2 1.2 -0.2
C3 1.782 -3.406 -0.612 -0.3 -1.4 0.0
C4 2.517 -2.222 -0.699 0.4 0.7 0.4
C5 1.863 -1.017 -0.872 1.9 0.0 0.9
C6 0.469 -0.957 -0.958 2.4 5.3 -5.1
C7 -0.217 0.375 -1.094 28.5 37.4 -52.0
O8 -1.543 0.171 -1.539 13.9 2.7 0.3
C9 -0.213 1.118 0.241 3.9 5.2 -7.5
C10 -0.824 2.497 0.157 -1.1 0.6 -1.1
O11 -1.420 2.878 -0.832 -0.3 -0.4 1.3
C12 -0.663 3.383 1.369 0.1 0.1 0.1
C13 -1.403 4.681 1.248 -0.3 -0.1 0.3
C14 -2.736 4.842 1.816 0.4 0.9 -0.6
O15 -1.587 5.390 2.474 -0.3 -0.3 0.0
C16 -0.250 -2.139 -0.876 -0.7 0.4 -0.7
C17 0.396 -3.366 -0.706 0.2 0.5 0.4
H18 1.247 -5.938 -1.310 0.0 0.2 0.1
H19 2.538 -6.537 -0.247 0.0 -0.1 0.1
H20 1.099 -5.769 0.456 0.0 0.1 0.3
H21 3.595 -2.274 -0.638 -0.4 0.1 -0.1
H22 2.446 -0.107 -0.953 -0.9 -0.5 -0.5
H23 0.496 1.162 -2.046 -46.0 -51.4 64.4
H24 -1.909 1.053 -1.668 -0.4 1.9 0.7
H25 0.803 1.206 0.635 -0.3 -0.4 -0.5
H26 -0.780 0.538 0.975 -0.6 -1.2 -0.9
H27 -0.999 2.842 2.256 0.1 0.0 -0.1
H28 0.406 3.566 1.515 0.2 0.1 0.0
H29 -1.132 5.307 0.407 0.1 0.1 -0.2
H30 -3.195 4.005 2.326 -0.2 -0.4 0.4
H31 -3.413 5.574 1.394 0.3 -0.4 0.2
H32 -1.326 -2.107 -0.960 -0.2 -0.3 0.0
H33 -0.193 -4.268 -0.654 -0.1 -0.2 0.0